Calculated electron affinities of radicals (isolated molecules, 298.15 K, ±2 kJ/mol)

{"radical": "CN1CCN([NH])CC1", "anion": "CN1CCN([NH-])CC1", "electron_affinity_kj_per_mol": 20}
{"radical": "c1cc2nnc(CCC3CCC[N]C3)cc2cn1", "anion": "c1cc2nnc(CCC3CCC[N-]C3)cc2cn1", "electron_affinity_kj_per_mol": 115}
{"radical": "N#C[CH]NC(=O)COO", "anion": "N#C[CH-]NC(=O)COO", "electron_affinity_kj_per_mol": 183}
{"radical": "C#CC([O])CCOC", "anion": "C#CC([O-])CCOC", "electron_affinity_kj_per_mol": 226}
{"radical": "[C]#CC(O)CCOC", "anion": "[C-]#CC(O)CCOC", "electron_affinity_kj_per_mol": 310}
{"radical": "CC(C)(C)c1cccc(B([O])O)c1NC(=O)c1nnon1", "anion": "CC(C)(C)c1cccc(B([O-])O)c1NC(=O)c1nnon1", "electron_affinity_kj_per_mol": 362}
{"radical": "N#CC[N]C(=O)COO", "anion": "N#CC[N-]C(=O)COO", "electron_affinity_kj_per_mol": 391}